Deprotonation enthalpies of CP(C)C1CCNO1, calculated (gas phase, 298.15 K, ±0.5 kcal/mol):

ion formed: atom; deprotonation enthalpy (kcal/mol)
CP(C)C1CC[N-]O1: N; 380.0